## Dissociation curves (computed, gas phase, molecules kept rigid in the shapes that they have in contact, zero with the same shapes far apart, ±0.4 kJ/mol)

### NC(=O)/C=C/O and methane (C), H···C

| distance (Å) | interaction energy (kJ/mol) |
| --- | --- |
| 2.01 | -1.6 |
| 2.21 | -7.0 |
| 2.41 | -8.2 |
| 2.61 | -7.6 |
| 2.81 | -6.4 |
| 3.11 | -4.6 |
| 3.41 | -3.2 |
| 3.91 | -1.8 |
| 4.41 | -1.0 |
| 5.41 | -0.4 |
| 6.41 | -0.2 |
| 8.41 | -0.1 |

### F/C=C/CS and acetonitrile (CC#N), S···C

| distance (Å) | interaction energy (kJ/mol) |
| --- | --- |
| 3.10 | -16.3 |
| 3.30 | -22.3 |
| 3.50 | -23.8 |
| 3.70 | -22.9 |
| 3.90 | -21.1 |
| 4.20 | -17.7 |
| 4.50 | -14.5 |
| 5.00 | -10.2 |
| 5.50 | -7.1 |
| 6.50 | -3.6 |
| 7.50 | -2.0 |
| 9.50 | -0.8 |